**Deprotonation enthalpies, calculated (gas phase, 298.15 K, machine-learned potential, ±2 kJ/mol)**

**C#Cc1c(C(=O)O)cccc1C(F)(F)F**

| ion formed | atom | deprotonation enthalpy (kJ/mol) |
| --- | --- | --- |
| C#Cc1c(C(=O)[O-])cccc1C(F)(F)F | O | 1392 |
| [C-]#Cc1c(C(=O)O)cccc1C(F)(F)F | C | 1445 |

**CC1(NO)CC1**

| ion formed | atom | deprotonation enthalpy (kJ/mol) |
| --- | --- | --- |
| CC1(N[O-])CC1 | O | 1582 |
| CC1([N-]O)CC1 | N | 1612 |

**C#Cc1csc(C(C)=O)n1**

| ion formed | atom | deprotonation enthalpy (kJ/mol) |
| --- | --- | --- |
| C#Cc1csc(C([CH2-])=O)n1 | C | 1476 |
| [C-]#Cc1csc(C(C)=O)n1 | C | 1523 |

**CC(=O)NNC(=O)NC1CO1**

| ion formed | atom | deprotonation enthalpy (kJ/mol) |
| --- | --- | --- |
| CC(=O)[N-]NC(=O)NC1CO1 | N | 1387 |
| CC(=O)N[N-]C(=O)NC1CO1 | N | 1416 |
| CC(=O)NNC(=O)[N-]C1CO1 | N | 1422 |
| [CH2-]C(=O)NNC(=O)NC1CO1 | C | 1488 |

**CSc1nc2ccc(N)cc2[nH]1**

| ion formed | atom | deprotonation enthalpy (kJ/mol) |
| --- | --- | --- |
| CSc1nc2ccc(N)cc2[n-]1 | N | 1419 |
| CSc1nc2ccc([NH-])cc2[nH]1 | N | 1527 |

**CN(C)c1cccc(CN)n1**

| ion formed | atom | deprotonation enthalpy (kJ/mol) |
| --- | --- | --- |
| CN(C)c1cccc(C[NH-])n1 | N | 1643 |

**CC(=O)Nc1cc(Br)cc(C=O)c1**

| ion formed | atom | deprotonation enthalpy (kJ/mol) |
| --- | --- | --- |
| CC(=O)[N-]c1cc(Br)cc(C=O)c1 | N | 1404 |
| [CH2-]C(=O)Nc1cc(Br)cc(C=O)c1 | C | 1491 |